**Calculated enthalpies of homolysis (gas phase, 298.15 K, from a machine-learned potential, ±0.5 kcal/mol)**

CN(C)c1ccnc(C(F)(F)F)n1

| bond | radicals formed | enthalpy of homolysis (kcal/mol) |
| --- | --- | --- |
| C-N | methyl radical, [CH3] + C[N]c1ccnc(C(F)(F)F)n1 | 80.5 |
| C-N | C[N]C + FC(F)(F)c1n[c]ccn1 | 101.8 |
| C-C | CN(C)c1ccn[c]n1 + F[C](F)F | 103.7 |
| C-F | CN(C)c1ccnc([C](F)F)n1 + fluorine atom, [F] | 119.2 |
| C-H | [CH2]N(C)c1ccnc(C(F)(F)F)n1 + hydrogen atom, [H] | 91.5 |
| C-H | CN(C)c1[c]cnc(C(F)(F)F)n1 + hydrogen atom, [H] | 112.9 |
| C-H | CN(C)c1c[c]nc(C(F)(F)F)n1 + hydrogen atom, [H] | 108.1 |

N#CCC(=O)C=CCCN

| bond | radicals formed | enthalpy of homolysis (kcal/mol) |
| --- | --- | --- |
| C-C | [C]#N + [CH2]C(=O)C=CCCN | 113.8 |
| C-C | [CH2]C#N + NCCC=C[C]=O | 75.0 |
| C-C | N#CC[C]=O + [CH]=CCCN | 100.2 |
| C-C | [CH]=CC(=O)CC#N + [CH2]CN | 103.7 |
| C-C | [CH2]C=CC(=O)CC#N + [CH2]N | 65.7 |
| C-N | [CH2]CC=CC(=O)CC#N + amino radical, [NH2] | 87.5 |
| C-H | N#C[CH]C(=O)C=CCCN + hydrogen atom, [H] | 90.4 |
| C-H | N#CCC(=O)[C]=CCCN + hydrogen atom, [H] | 108.0 |
| C-H | N#CCC(=O)C=[C]CCN + hydrogen atom, [H] | 106.2 |
| C-H | N#CCC(=O)C=C[CH]CN + hydrogen atom, [H] | 84.3 |
| C-H | N#CCC(=O)C=CC[CH]N + hydrogen atom, [H] | 93.4 |
| N-H | N#CCC(=O)C=CCC[NH] + hydrogen atom, [H] | 101.0 |

O=[N+]([O-])c1nnc(Cl)s1

| bond | radicals formed | enthalpy of homolysis (kcal/mol) |
| --- | --- | --- |
| C-Cl | O=[N+]([O-])c1nn[c]s1 + chlorine atom, [Cl] | 94.1 |
| C-N | O=[N+][O-] + Clc1nn[c]s1 | 63.1 |

O=CCOCC1CC1

| bond | radicals formed | enthalpy of homolysis (kcal/mol) |
| --- | --- | --- |
| C-C | formyl radical, [CH]=O + [CH2]OCC1CC1 | 78.5 |
| C-O | [CH2]C=O + [O]CC1CC1 | 76.3 |
| C-O | [O]CC=O + [CH2]C1CC1 | 83.5 |
| C-C | [CH2]OCC=O + [CH]1CC1 | 96.2 |
| C-H | O=[C]COCC1CC1 + hydrogen atom, [H] | 88.7 |
| C-H | O=C[CH]OCC1CC1 + hydrogen atom, [H] | 82.7 |
| C-H | O=CCO[CH]C1CC1 + hydrogen atom, [H] | 94.8 |
| C-H | O=CCOC[C]1CC1 + hydrogen atom, [H] | 107.4 |
| C-H | O=CCOCC1[CH]C1 + hydrogen atom, [H] | 108.9 |

Nc1cc([N+](=O)[O-])[nH]n1

| bond | radicals formed | enthalpy of homolysis (kcal/mol) |
| --- | --- | --- |
| C-N | amino radical, [NH2] + O=[N+]([O-])c1c[c]n[nH]1 | 110.8 |
| N-H | [NH]c1cc([N+](=O)[O-])[nH]n1 + hydrogen atom, [H] | 92.9 |
| C-H | Nc1[c]c([N+](=O)[O-])[nH]n1 + hydrogen atom, [H] | 122.5 |
| N-H | NC1=N[N]C([N+](=O)[O-])=C1 + hydrogen atom, [H] | 94.7 |
| C-N | Nc1c[c][nH]n1 + O=[N+][O-] | 76.5 |

FC(F)(F)c1ccc(N=CC=CBr)cc1

| bond | radicals formed | enthalpy of homolysis (kcal/mol) |
| --- | --- | --- |
| C-F | fluorine atom, [F] + F[C](F)c1ccc(N=CC=CBr)cc1 | 117.8 |
| C-C | F[C](F)F + BrC=CC=Nc1cc[c]cc1 | 111.1 |
| C-N | FC(F)(F)c1cc[c]cc1 + [N]=CC=CBr | 93.4 |
| C-C | [CH]=Nc1ccc(C(F)(F)F)cc1 + [CH]=CBr | 104.4 |
| C-Br | [CH]=CC=Nc1ccc(C(F)(F)F)cc1 + bromine atom, [Br] | 81.1 |
| C-H | FC(F)(F)c1[c]cc(N=CC=CBr)cc1 + hydrogen atom, [H] | 113.9 |
| C-H | FC(F)(F)c1c[c]c(N=CC=CBr)cc1 + hydrogen atom, [H] | 113.5 |
| C-H | FC(F)(F)c1ccc(N=[C]C=CBr)cc1 + hydrogen atom, [H] | 99.7 |
| C-H | FC(F)(F)c1ccc(N=C[C]=CBr)cc1 + hydrogen atom, [H] | 104.5 |
| C-H | FC(F)(F)c1ccc(N=CC=[C]Br)cc1 + hydrogen atom, [H] | 108.8 |

N=C(O)CCc1ccccc1

| bond | radicals formed | enthalpy of homolysis (kcal/mol) |
| --- | --- | --- |
| C-O | N=[C]CCc1ccccc1 + hydroxyl radical, [OH] | 108.3 |
| C-C | N=[C]O + [CH2]Cc1ccccc1 | 95.9 |
| C-C | [CH2]C(=N)O + benzyl radical, [CH2]c1ccccc1 | 71.2 |
| C-C | [CH2]CC(=N)O + phenyl radical, [c]1ccccc1 | 102.7 |
| N-H | [N]=C(O)CCc1ccccc1 + hydrogen atom, [H] | 99.1 |
| O-H | N=C([O])CCc1ccccc1 + hydrogen atom, [H] | 101.1 |
| C-H | N=C(O)[CH]Cc1ccccc1 + hydrogen atom, [H] | 92.5 |
| C-H | N=C(O)C[CH]c1ccccc1 + hydrogen atom, [H] | 89.3 |
| C-H | N=C(O)CCc1[c]cccc1 + hydrogen atom, [H] | 113.1 |
| C-H | N=C(O)CCc1c[c]ccc1 + hydrogen atom, [H] | 112.6 |
| C-H | N=C(O)CCc1cc[c]cc1 + hydrogen atom, [H] | 112.9 |

COC1CCN(SC)C(=O)C1

| bond | radicals formed | enthalpy of homolysis (kcal/mol) |
| --- | --- | --- |
| C-O | methyl radical, [CH3] + CSN1CCC([O])CC1=O | 85.4 |
| C-O | methoxy radical, C[O] + CSN1CC[CH]CC1=O | 86.9 |
| N-S | COC1CC[N]C(=O)C1 + C[S] | 70.2 |
| C-S | COC1CCN([S])C(=O)C1 + methyl radical, [CH3] | 65.8 |
| C-H | [CH2]OC1CCN(SC)C(=O)C1 + hydrogen atom, [H] | 96.1 |
| C-H | CO[C]1CCN(SC)C(=O)C1 + hydrogen atom, [H] | 96.6 |
| C-H | COC1[CH]CN(SC)C(=O)C1 + hydrogen atom, [H] | 101.5 |
| C-H | COC1C[CH]N(SC)C(=O)C1 + hydrogen atom, [H] | 92.8 |
| C-H | [CH2]SN1CCC(OC)CC1=O + hydrogen atom, [H] | 95.3 |
| C-H | COC1[CH]C(=O)N(SC)CC1 + hydrogen atom, [H] | 95.7 |